# Calculated reaction enthalpies from bond strengths (isolated molecules, 298.15 K, bond dissociation enthalpies in kcal/mol, ±0.5 kcal/mol)

O=C=CC=CC(F)(F)F + BrBr -> FC(F)(F)C=CBr + O=C=CBr: ΔH 9.4 kcal/mol
  broken: C-C in O=C=CC=CC(F)(F)F 109.6, Br-Br in BrBr 46.0
  formed: C-Br in FC(F)(F)C=CBr 80.2, C-Br in O=C=CBr 66.0